# Torsional energies (computed, gas phase, the rest relaxed at each angle, atoms numbered as in the SMILES, hydrogens last, ±0.4 kJ/mol)

## C#COC(F)(F)F

C2-O3-C4-F5 angle (degrees)	relative energy (kJ/mol)
0	9
15	8
30	5
45	2
60	0
75	1
90	5
105	8
120	9
135	8
150	5
165	1
180	0
195	1
210	5
225	8
240	9
255	8
270	5
285	1
300	0
315	2
330	5
345	8

## O=C1NC(=O)[C@@H](c2ccc(Cl)cc2)N1

C4-C6-C7-C8 angle (degrees)	relative energy (kJ/mol)
0	8
15	7
30	5
45	4
60	2
75	0
90	0
105	0
120	2
135	5
150	8
165	9
180	8
195	7
210	5
225	4
240	2
255	1
270	0
285	0
300	2
315	5
330	9
345	9

## OCC1CCCCC1

O1-C2-C3-C4 angle (degrees)	relative energy (kJ/mol)
0	21
15	17
30	10
45	3
60	0
75	1
90	7
105	13
120	15
135	13
150	7
165	2
180	0
195	2
210	7
225	13
240	15
255	13
270	7
285	1
300	0
315	3
330	10
345	17